## Calculated effects of one substituent (isolated molecules, 298.15 K, machine-learned potential, ±0.5 kcal/mol)

### Bond dissociation enthalpy

substituent: molecule, product, bond dissociation enthalpy (kcal/mol)
- dimethylphosphino: CP(C)N(CO)C(=O)O, CP(C)N([C]=O)CO + [OH], 107.2
- nitro: O=C(O)N(CO)[N+](=O)[O-], O=[C]N(CO)[N+](=O)[O-] + [OH], 108.3
- 2-furyl: O=C(O)N(CO)c1ccco1, O=[C]N(CO)c1ccco1 + [OH], 109.4
- difluoromethyl: O=C(O)N(CO)C(F)F, O=[C]N(CO)C(F)F + [OH], 109.5
- H: O=C(O)NCO, O=[C]NCO + [OH], 110.6

### Deprotonation enthalpy

substituent: molecule, product, deprotonation enthalpy (kcal/mol)
- formyl: CC(=O)NC(C)CCC=O, CC(=O)NC(C)C[CH-]C=O, 345.9
- acetyl: CC(=O)CCC(C)NC(C)=O, CC(=O)[CH-]CC(C)NC(C)=O, 348.7
- carboxy: CC(=O)NC(C)CCC(=O)O, CC(=O)NC(C)C[CH-]C(=O)O, 352.9
- methoxycarbonyl: COC(=O)CCC(C)NC(C)=O, COC(=O)[CH-]CC(C)NC(C)=O, 355.9
- methylsulfonyl: CC(=O)NC(C)CCS(C)(=O)=O, CC(=O)NC(C)C[CH-]S(C)(=O)=O, 357.9

### Proton affinity

substituent: molecule, product, proton affinity (kcal/mol)
- nitro: O=[N+]([O-])c1ccc2ccc(CO)nc2c1, O=[N+]([O-])c1ccc2ccc(CO)[nH+]c2c1, 222.9
- methylsulfonyl: CS(=O)(=O)c1ccc2ccc(CO)nc2c1, CS(=O)(=O)c1ccc2ccc(CO)[nH+]c2c1, 225.9
- chloro: OCc1ccc2ccc(Cl)cc2n1, OCc1ccc2ccc(Cl)cc2[nH+]1, 229.0
- hydroxy: OCc1ccc2ccc(O)cc2n1, OCc1ccc2ccc(O)cc2[nH+]1, 233.2
- methoxy: COc1ccc2ccc(CO)nc2c1, COc1ccc2ccc(CO)[nH+]c2c1, 234.9